Calculated geometry and vibrations (isolated molecules, Å, at the energy minimum)

**NC(=O)[C@H]1C[C@H]2CCCC[C@@]2(CN[C@@H]2CCCCCN2)C1, C17H31N3O**

Harmonic vibrations (cm^-1): 10, 15, 32, 47, 60, 97, 116, 119, 150, 158, 176, 195, 207, 237, 249, 282, 304, 310, 326, 339, 357, 362, 392, 411, 445, 463, 486, 495, 524, 568, 578, 599, 623, 625, 666, 718, 731, 766, 772, 792, 795, 817, 824, 852, 863, 866, 890, 899, 906, 924, 942, 964, 974, 994, 1009, 1026, 1035, 1043, 1052, 1055, 1070, 1073, 1087, 1099, 1103, 1108, 1127, 1133, 1158, 1166, 1170, 1180, 1187, 1209, 1227, 1232, 1243, 1253, 1264, 1270, 1280, 1294, 1296, 1297, 1309, 1315, 1322, 1331, 1339, 1364, 1368, 1369, 1376, 1376, 1384, 1391, 1393, 1394, 1399, 1400, 1410, 1416, 1429, 1475, 1484, 1489, 1489, 1494, 1497, 1497, 1499, 1501, 1507, 1511, 1519, 1521, 1523, 1625, 1760, 2983, 2991, 3013, 3016, 3020, 3020, 3023, 3025, 3028, 3031, 3034, 3036, 3040, 3050, 3054, 3060, 3061, 3062, 3067, 3068, 3071, 3073, 3082, 3082, 3084, 3085, 3115, 3489, 3521, 3610, 3753
Zero-point energy: 1251 kJ/mol
Entropy at 298.15 K (vibrations below 60 cm^-1 counted as 60): 617.9 J/(mol K)
Rotational constants (GHz): 0.549, 0.144, 0.132

52
NC(=O)[C@H]1C[C@H]2CCCC[C@@]2(CN[C@@H]2CCCCCN2)C1 C17H31N3O
C 3.3092 0.7173 0.9059
H 2.1438 -0.2079 -0.6833
H 0.9289 3.0911 3.2873
C 0.7413 2.6585 0.5365
H 2.9898 0.3493 3.0423
H 0.3726 0.7725 3.9548
H -2.6785 -4.7716 -0.9416
C 1.1132 0.5935 1.9411
C -1.4940 -1.4946 -0.8520
H -0.3176 0.8621 -1.2401
C 2.2111 0.7672 -0.1981
H -2.5215 -3.6152 -3.2023
H -1.2351 0.9072 0.2597
N -0.3855 -0.9304 -0.1004
H 2.6759 1.9967 2.5076
C -0.3067 3.1507 1.5316
H -1.3617 -3.1958 0.4417
O 4.2567 2.9308 0.9572
H -4.1234 -4.0945 -2.6951
H -2.4038 -1.0333 -0.4543
C -2.7116 -0.9470 -2.9415
C 0.8935 1.1275 0.5132
H -0.8753 0.6915 2.7277
H -4.5450 -1.9251 -3.4639
H 0.4972 2.9979 -0.4745
N -1.4334 -1.1721 -2.2794
H -0.6784 -3.4356 -1.1568
H 2.4437 1.4936 -0.9790
H -3.6182 -3.4174 -0.3616
H -2.5079 -0.9342 -4.0130
C -0.3191 0.5230 -0.1962
H 6.1585 1.9783 -0.3216
H -0.9332 -1.9089 -2.7592
C -3.3103 -3.4015 -2.4735
C 4.3757 1.7613 0.6416
C -0.0050 2.6445 2.9377
H 0.4730 -1.3350 -0.4589
H -0.7836 2.9664 3.6313
C 2.5718 0.9479 2.2329
H 1.0210 -0.4950 1.9013
C -2.8187 -3.6949 -1.0550
H -3.0666 0.0524 -2.6806
C -3.8190 -1.9708 -2.6493
H -4.3617 -1.6863 -1.7444
C 0.1044 1.1226 2.9553
H 5.5400 0.3631 -0.3407
C -1.5304 -3.0021 -0.6181
N 5.4777 1.3075 -0.0164
H 3.7767 -0.2687 0.9023
H 1.7056 3.1073 0.7874
H -0.3321 4.2416 1.5204
H -1.3036 2.8148 1.2340

**CN(C)c1cccc(NCC(N)=O)c1, C10H15N3O**

Harmonic vibrations (cm^-1): 39, 49, 59, 73, 127, 157, 173, 187, 223, 283, 307, 322, 369, 382, 412, 458, 466, 515, 522, 539, 552, 574, 637, 676, 686, 700, 723, 770, 840, 846, 868, 900, 973, 989, 1008, 1051, 1087, 1103, 1106, 1129, 1134, 1155, 1190, 1201, 1263, 1276, 1285, 1336, 1358, 1368, 1382, 1391, 1450, 1463, 1481, 1491, 1496, 1505, 1509, 1525, 1538, 1557, 1600, 1637, 1662, 1770, 2984, 2990, 3039, 3088, 3089, 3105, 3134, 3144, 3174, 3192, 3231, 3232, 3590, 3612, 3732
Zero-point energy: 647 kJ/mol
Entropy at 298.15 K (vibrations below 60 cm^-1 counted as 60): 495.6 J/(mol K)
Rotational constants (GHz): 0.979, 0.486, 0.351

29
CN(C)c1cccc(NCC(N)=O)c1 C10H15N3O
C -0.0053 -0.3088 0.1225
H 2.7831 -0.2446 2.7709
O -1.4226 -1.0751 -3.3990
C 0.8739 0.5260 2.2097
H -2.5500 0.5504 -0.1159
H -1.1064 1.8935 3.4161
H -3.0002 2.0959 0.5807
N 1.2968 -1.8778 -1.2004
C -1.2936 2.3031 2.4254
C 1.1292 -1.0973 -0.0461
H -0.5321 3.0644 2.2173
C 0.1346 -2.2206 -1.9906
H 3.0303 -1.6864 0.7794
H 0.8090 1.1484 3.0869
H -2.2684 2.7817 2.4467
C -0.2860 -1.1284 -2.9680
N 0.7060 -0.2867 -3.3350
H -0.7794 -0.3246 -0.6273
H -1.6229 1.9999 -0.5320
N -1.3161 1.2485 1.4347
H 0.3721 -3.0978 -2.5918
C -2.1548 1.4853 0.2769
H 1.9251 -2.6487 -1.0514
H 1.5641 -0.3008 -2.8131
C -0.1585 0.5054 1.2596
C 2.1442 -1.0804 0.9144
C 1.9995 -0.2681 2.0260
H 0.4722 0.5008 -3.9103
H -0.7439 -2.4574 -1.3861

**CC(C)[C@H](C)S(=O)(=O)[C@]12CCC[C@]1(C)CO[C@@H](/C=N\O)C2, C15H27NO4S**

Harmonic vibrations (cm^-1): 42, 54, 57, 83, 96, 120, 144, 151, 176, 191, 212, 220, 231, 240, 248, 252, 261, 276, 288, 306, 313, 324, 344, 359, 374, 382, 401, 410, 421, 435, 472, 484, 501, 531, 546, 564, 604, 644, 655, 683, 706, 730, 744, 800, 814, 864, 866, 881, 905, 910, 929, 942, 943, 971, 976, 991, 996, 1001, 1013, 1042, 1047, 1067, 1075, 1097, 1120, 1125, 1148, 1150, 1156, 1166, 1182, 1198, 1214, 1217, 1229, 1239, 1269, 1277, 1284, 1294, 1302, 1309, 1324, 1330, 1336, 1341, 1349, 1356, 1378, 1383, 1390, 1396, 1401, 1406, 1418, 1419, 1428, 1483, 1492, 1496, 1498, 1502, 1504, 1513, 1514, 1516, 1518, 1524, 1526, 1530, 1717, 3029, 3038, 3044, 3050, 3050, 3060, 3066, 3066, 3071, 3075, 3076, 3087, 3102, 3109, 3109, 3113, 3122, 3126, 3135, 3136, 3139, 3139, 3148, 3151, 3158, 3192, 3840
Zero-point energy: 1099 kJ/mol
Entropy at 298.15 K (vibrations below 60 cm^-1 counted as 60): 621.3 J/(mol K)
Rotational constants (GHz): 0.373, 0.302, 0.203

48
CC(C)[C@H](C)S(=O)(=O)[C@]12CCC[C@]1(C)CO[C@@H](/C=N\O)C2 C15H27NO4S
C -1.7934 2.1129 2.3211
H 1.0372 1.2028 -2.8585
H -2.7536 2.4213 -1.2091
H -2.1307 2.9244 -2.7709
H -0.9769 -2.3260 0.4154
O -0.9086 0.4002 3.4096
O 1.5061 -0.9867 -1.6121
H 0.0809 -0.7655 -3.7235
C 2.2073 -1.9595 2.9323
H -2.5416 0.7578 0.1132
C -1.2180 -0.6391 -1.9694
H 3.0926 -2.4298 -0.3887
H 0.1141 -3.2364 1.4496
H 0.3700 -0.6985 1.6804
C -1.5017 0.5672 0.3810
H 2.5759 -3.6361 0.7956
C -0.7399 1.6982 -1.7092
H 0.0738 1.5846 1.4661
H -0.2124 2.0142 -3.8027
C -0.6638 -0.0904 -3.3140
H 2.8564 -0.6513 1.3842
C 0.8749 -1.3005 0.9240
C -0.1968 2.8542 -0.8799
C -0.0390 1.2936 -3.0040
H 3.2046 -2.1327 3.3358
C 0.0710 -2.5515 0.6033
H 4.0659 -2.7393 1.0526
H -0.8842 -1.6555 -1.7875
C 2.2987 -1.5861 1.4549
H 0.8597 2.7438 -0.6546
C 3.0476 -2.6600 0.6732
C -2.1887 2.0869 -2.0741
O 1.8152 0.9167 -0.0712
O -0.9576 2.9649 0.3300
H 1.6316 -2.8752 3.0774
H 0.4768 -3.0585 -0.2697
H -0.9953 0.0536 4.3004
H -2.4647 2.9598 2.2598
S 1.0190 -0.2044 -0.5041
H -1.4678 0.0050 -4.0422
H -1.4999 -0.2921 1.0462
C -0.9457 1.7944 1.1305
H -0.3605 3.7971 -1.4003
N -1.8165 1.4821 3.4279
H -2.3076 -0.6448 -1.9532
C -0.7163 0.3580 -0.9094
H 1.7393 -1.1634 3.5116
H -2.7374 1.2897 -2.5678

**CC(C)[C@H](C)S(=O)(=O)[C@]12CCC[C@@]1(C)CO[C@H](/C=N/O)C2, C15H27NO4S**

Harmonic vibrations (cm^-1): 36, 45, 63, 64, 83, 87, 123, 137, 162, 176, 196, 199, 209, 236, 253, 258, 261, 265, 270, 289, 301, 315, 326, 328, 340, 366, 383, 401, 412, 421, 430, 480, 509, 520, 539, 554, 576, 610, 660, 684, 718, 751, 768, 796, 814, 864, 881, 897, 916, 931, 937, 945, 956, 974, 978, 993, 999, 1000, 1032, 1038, 1058, 1081, 1087, 1090, 1128, 1144, 1151, 1154, 1164, 1170, 1186, 1215, 1219, 1230, 1252, 1262, 1273, 1278, 1284, 1300, 1314, 1322, 1323, 1329, 1339, 1346, 1362, 1365, 1371, 1390, 1394, 1407, 1414, 1418, 1424, 1430, 1449, 1482, 1490, 1492, 1494, 1498, 1501, 1506, 1511, 1515, 1516, 1517, 1520, 1523, 1707, 2967, 2994, 3032, 3032, 3039, 3041, 3061, 3066, 3067, 3068, 3075, 3088, 3097, 3102, 3107, 3110, 3111, 3116, 3123, 3124, 3127, 3128, 3134, 3136, 3138, 3158, 3842
Zero-point energy: 1096 kJ/mol
Entropy at 298.15 K (vibrations below 60 cm^-1 counted as 60): 638.2 J/(mol K)
Rotational constants (GHz): 0.366, 0.240, 0.185

48
CC(C)[C@H](C)S(=O)(=O)[C@]12CCC[C@@]1(C)CO[C@H](/C=N/O)C2 C15H27NO4S
O -2.4719 0.3251 0.2635
C 0.5373 -2.6204 -1.4470
H 0.3859 0.3239 1.5227
O 1.8682 -2.1567 -1.3281
H -1.4368 0.6950 -2.7190
C -0.3186 -0.3122 -1.1310
H -2.2846 -1.9367 -3.2581
C 2.0012 -0.8878 -1.9478
H -1.4295 3.4244 2.7993
C 3.4604 -0.5619 -1.9213
S -1.2091 0.9142 -0.1047
H -0.9661 -1.5021 1.4498
H 1.3608 2.3225 0.4354
H 0.7622 -1.8137 1.1438
H 0.2113 0.2230 3.9169
H -2.5960 -2.0300 -0.3255
H 1.1911 2.6225 2.1625
C 1.1384 0.1455 -1.2441
H 0.2550 -2.6536 -2.5067
H 0.2813 1.9820 4.0665
H 4.1640 -1.3197 -2.2552
H 1.1892 1.1006 -1.7671
H 0.5297 -3.6398 -1.0629
H 5.4086 1.5708 -1.2839
H -0.4132 -3.1150 1.0253
C -2.2085 -1.3407 -2.3499
C -1.0790 -0.3029 -2.4752
H -2.7580 2.4789 3.4603
C -1.8748 -2.2063 -1.1188
C -0.4744 -1.7831 -0.6489
O 5.2438 0.6818 -1.6054
C -0.3872 1.1348 3.9137
O -1.2197 2.1467 -0.8501
N 3.8520 0.5796 -1.5224
H 0.0385 3.3207 1.0122
C -2.0412 2.5358 2.6419
H -1.8844 -3.2749 -1.3463
C 0.6400 2.4456 1.2396
H 1.6994 -0.9845 -3.0007
C -0.2371 1.2113 1.4096
C -1.1854 1.2743 2.6207
H -1.0655 1.0956 4.7656
H 1.5752 0.2896 -0.2568
H -0.3794 -0.5851 -3.2612
H -2.5982 2.6603 1.7145
H -3.1637 -0.8426 -2.2045
C -0.2561 -2.0524 0.8347
H -1.8556 0.4175 2.5441